Conformers, computed (isolated molecules, atoms numbered as in the SMILES, hydrogens last, machine-learned potential, ±0.1 kcal/mol):

O=C(O)c1cnc(O)cn1

conformer	shape	energy above the lowest (kcal/mol)
1	O1-C2-O3-H11 -180°; O1-C2-C4-C5 0°; N6-C7-O8-H13 0°; hydrogen bond O3-H···N10 2.03 Å	0.00
2	O1-C2-O3-H11 0°; O1-C2-C4-C5 0°; N6-C7-O8-H13 0°	2.21
3	O1-C2-O3-H11 0°; O1-C2-C4-C5 179°; N6-C7-O8-H13 0°	3.19
4	O1-C2-O3-H11 -180°; O1-C2-C4-C5 0°; N6-C7-O8-H13 -180°; hydrogen bond O3-H···N10 2.03 Å	4.85

C/C=C/C(=O)Cc1ccc([N+](=O)[O-])cc1

conformer	shape	energy above the lowest (kcal/mol)
1	C2-C3-C4-O5 -176°; C3-C4-C6-C7 -82°; C4-C6-C7-C8 -53°; C9-C10-N11-O12 180°	0.00
2	C2-C3-C4-O5 1°; C3-C4-C6-C7 -72°; C4-C6-C7-C8 -63°; C9-C10-N11-O12 0°	0.19
3	C2-C3-C4-O5 0°; C3-C4-C6-C7 -68°; C4-C6-C7-C8 -64°; C9-C10-N11-O12 178°	0.20
4	C2-C3-C4-O5 -179°; C3-C4-C6-C7 180°; C4-C6-C7-C8 -90°; C9-C10-N11-O12 -179°	0.61
5	C2-C3-C4-O5 0°; C3-C4-C6-C7 180°; C4-C6-C7-C8 -89°; C9-C10-N11-O12 1°	0.65

C/C=C\C(=O)Cc1ccc([N+](=O)[O-])cc1

conformer	shape	energy above the lowest (kcal/mol)
1	C2-C3-C4-O5 -15°; C3-C4-C6-C7 74°; C4-C6-C7-C8 62°; C9-C10-N11-O12 0°	0.00
2	C2-C3-C4-O5 -11°; C3-C4-C6-C7 -70°; C4-C6-C7-C8 -68°; C9-C10-N11-O12 1°	0.06
3	C2-C3-C4-O5 13°; C3-C4-C6-C7 71°; C4-C6-C7-C8 65°; C9-C10-N11-O12 -1°	0.09
4	C2-C3-C4-O5 -6°; C3-C4-C6-C7 -73°; C4-C6-C7-C8 116°; C9-C10-N11-O12 -179°	0.15
5	C2-C3-C4-O5 -5°; C3-C4-C6-C7 177°; C4-C6-C7-C8 -100°; C9-C10-N11-O12 179°	0.44

O=C(Cc1ccncc1)C[C@H](O)S

conformer	shape	energy above the lowest (kcal/mol)
1	O1-C2-C3-C4 -118°; C2-C3-C4-C5 -110°; O1-C2-C10-C11 -15°; C2-C10-C11-O12 62°; C10-C11-O12-H23 -60°; hydrogen bond O12-H···O1 2.08 Å	0.00
2	O1-C2-C3-C4 -123°; C2-C3-C4-C5 69°; O1-C2-C10-C11 -35°; C2-C10-C11-O12 59°; C10-C11-O12-H23 -50°; hydrogen bond O12-H···O1 1.97 Å	0.03
3	O1-C2-C3-C4 -118°; C2-C3-C4-C5 -113°; O1-C2-C10-C11 -75°; C2-C10-C11-O12 -60°; C10-C11-O12-H23 -175°	0.37
4	O1-C2-C3-C4 -1°; C2-C3-C4-C5 -88°; O1-C2-C10-C11 -51°; C2-C10-C11-O12 61°; C10-C11-O12-H23 -44°; hydrogen bond O12-H···O1 1.97 Å	0.42
5	O1-C2-C3-C4 -10°; C2-C3-C4-C5 -108°; O1-C2-C10-C11 -35°; C2-C10-C11-O12 59°; C10-C11-O12-H23 -50°; hydrogen bond O12-H···O1 1.96 Å	0.43

COC[C@H]1C(=O)OC[C@@H]1c1ccc(C#N)cc1

conformer	shape	energy above the lowest (kcal/mol)
1	C1-O2-C3-C4 171°; O2-C3-C4-C5 -68°; C8-C9-C10-C11 -55°	0.00
2	C1-O2-C3-C4 175°; O2-C3-C4-C5 -62°; C8-C9-C10-C11 142°	0.43
3	C1-O2-C3-C4 174°; O2-C3-C4-C5 -63°; C8-C9-C10-C11 -55°	0.47
4	C1-O2-C3-C4 -179°; O2-C3-C4-C5 -179°; C8-C9-C10-C11 -61°	0.86
5	C1-O2-C3-C4 -177°; O2-C3-C4-C5 -179°; C8-C9-C10-C11 150°	1.38

O=C(O[C@H]1CC[C@H]2C[C@H]2NC1)C1CCCCC1

conformer	shape	energy above the lowest (kcal/mol)
1	O1-C2-O3-C4 2°; C2-O3-C4-C5 80°; O1-C2-C12-C13 36°; C2 on C12 equatorial	0.00
2	O1-C2-O3-C4 4°; C2-O3-C4-C5 83°; O1-C2-C12-C13 30°; C2 on C12 equatorial	2.09
3	O1-C2-O3-C4 0°; C2-O3-C4-C5 152°; O1-C2-C12-C13 -37°; C2 on C12 equatorial	3.37
4	O1-C2-O3-C4 -3°; C2-O3-C4-C5 -69°; O1-C2-C12-C13 -114°; C2 on C12 equatorial	4.12
5	O1-C2-O3-C4 3°; C2-O3-C4-C5 87°; O1-C2-C12-C13 19°	4.45